Computed enthalpies of isomers (gas phase, 298.15 K)

**C5H10N2O2 (±0.19 kcal/mol)**

| isomer | enthalpy above the lowest of these (kcal/mol) |
| --- | --- |
| CN(C)/C(CC=O)=N/O | 0.0 |
| CN(C)/C(CC=O)=N\O | 4.4 |

**C9H10N2O3 (±0.6 kcal/mol)**

| isomer | enthalpy above the lowest of these (kcal/mol) |
| --- | --- |
| NC(=O)CC(=O)Nc1cccc(O)c1 | 0.0 |
| NC(=O)c1cccc(C(=O)NCO)c1 | 2.6 |
| COC(=O)c1ccc(NC(C)=O)cn1 | 16.2 |

**C11H8N6OS (±0.8 kcal/mol)**

| isomer | enthalpy above the lowest of these (kcal/mol) |
| --- | --- |
| O=C(Nc1cnsc1)Nc1cc2cnccc2nn1 | 0.0 |
| NC(=O)c1c(/N=N/c2ncn[nH]2)ccc2sccc12 | 6.2 |
| Oc1c(C#Cc2ncn[nH]2)ncnc1/N=C/[C@@H]1CS1 | 55.0 |

**C11H13F3N2O4S4 (±0.3 kcal/mol)**

| isomer | enthalpy above the lowest of these (kcal/mol) |
| --- | --- |
| CSC[C@@](C)(COC(F)(F)F)S[C@]1(S)c2nsc([N+](=O)[O-])c2[C@@H]1O | 0.0 |
| CSC[C@@](C)(COC(F)(F)F)S[C@@]1(S)c2nsc([N+](=O)[O-])c2[C@H]1O | 0.3 |
| CSC[C@@](C)(COC(F)(F)F)S[C@]1(S)c2nsc([N+](=O)[O-])c2[C@H]1O | 0.5 |
| CSC[C@@](C)(COC(F)(F)F)S[C@@]1(S)c2nsc([N+](=O)[O-])c2[C@@H]1O | 2.6 |